**Computed proton affinities (isolated molecules, 298.15 K, from a machine-learned potential, ±0.02 eV)**

O=C(O)CC(O)Cl

| ion formed | atom | proton affinity (eV) |
| --- | --- | --- |
| OC(=[OH+])CC(O)Cl | O | 8.463 |
| O=C([OH2+])CC(O)Cl | O | 7.687 |

CN(C)C1CC(Cc2ccccc2)CO1

| ion formed | atom | proton affinity (eV) |
| --- | --- | --- |
| C[NH+](C)C1CC(Cc2ccccc2)CO1 | N | 10.384 |

O=C(CC(F)(F)F)c1cccc(Br)c1

| ion formed | atom | proton affinity (eV) |
| --- | --- | --- |
| [OH+]=C(CC(F)(F)F)c1cccc(Br)c1 | O | 8.483 |

COC(=O)C1CC=CCC1

| ion formed | atom | proton affinity (eV) |
| --- | --- | --- |
| COC(=[OH+])C1CC=CCC1 | O | 8.744 |
| C[OH+]C(=O)C1CC=CCC1 | O | 8.182 |

CSc1coc(C#N)n1

| ion formed | atom | proton affinity (eV) |
| --- | --- | --- |
| CSc1coc(C#N)[nH+]1 | N | 8.622 |
| C[SH+]c1coc(C#N)n1 | S | 8.079 |
| CSc1coc(C#[NH+])n1 | N | 7.945 |

OCC(Cc1ccco1)B(O)O

| ion formed | atom | proton affinity (eV) |
| --- | --- | --- |
| OB(O)C(C[OH2+])Cc1ccco1 | O | 8.853 |
| OCC(Cc1ccco1)B(O)[OH2+] | O | 8.577 |

CC(CC[N+](=O)[O-])C(N)=O

| ion formed | atom | proton affinity (eV) |
| --- | --- | --- |
| CC(CC[N+](=O)[O-])C(N)=[OH+] | O | 9.261 |

CCC1CC(C(C)(C)C)CCC1=O

| ion formed | atom | proton affinity (eV) |
| --- | --- | --- |
| CCC1CC(C(C)(C)C)CCC1=[OH+] | O | 8.861 |

C=CC1CCCC(Cc2ccccc2)N1

| ion formed | atom | proton affinity (eV) |
| --- | --- | --- |
| C=CC1CCCC(Cc2ccccc2)[NH2+]1 | N | 10.183 |

Sc1cccc(NCCc2ccccc2)c1

| ion formed | atom | proton affinity (eV) |
| --- | --- | --- |
| Sc1cccc([NH2+]CCc2ccccc2)c1 | N | 9.701 |
| [SH2+]c1cccc(NCCc2ccccc2)c1 | S | 8.749 |

N#Cc1ccc2nc([N+](=O)[O-])[nH]c2c1

| ion formed | atom | proton affinity (eV) |
| --- | --- | --- |
| N#Cc1ccc2[nH+]c([N+](=O)[O-])[nH]c2c1 | N | 8.801 |
| [NH+]#Cc1ccc2nc([N+](=O)[O-])[nH]c2c1 | N | 8.263 |